Calculated bonds broken and formed (gas phase, 298.15 K, bond dissociation enthalpies in kcal/mol, ±0.5 kcal/mol)

C=C(C)C1CC(=O)N1 + ClCl (chlorine) → C=C(C)C1NC(=O)C1Cl + Cl (hydrogen chloride); broken C-H in C=C(C)C1CC(=O)N1 101.4, Cl-Cl in ClCl (chlorine) 57.8; formed C-Cl in C=C(C)C1NC(=O)C1Cl 82.9, H-Cl in Cl (hydrogen chloride) 103.0; ΔH 159.2 - 185.9 = -26.7 kcal/mol

NC(=O)COC(=O)CCl + OO (hydrogen peroxide) → O=C(O)COC(=O)CCl + NO (hydroxylamine); broken C-N in NC(=O)COC(=O)CCl 100.9, O-O in OO (hydrogen peroxide) 50.1; formed C-O in O=C(O)COC(=O)CCl 109.8, N-O in NO (hydroxylamine) 63.6; ΔH 151.0 - 173.4 = -22.4 kcal/mol

CC(=O)NCNC(=O)CC1CC1 + O (water) → CC(=O)O (acetic acid) + NCNC(=O)CC1CC1; broken C-N in CC(=O)NCNC(=O)CC1CC1 100.2, O-H in O (water) 118.6; formed C-O in CC(=O)O (acetic acid) 109.3, N-H in NCNC(=O)CC1CC1 102.7; ΔH 218.8 - 212.0 = 6.8 kcal/mol

CC(=O)OCOC(=O)CC(C)C + Cl (hydrogen chloride) → CC(C)CCl + CC(=O)OCOC=O; broken C-C in CC(=O)OCOC(=O)CC(C)C 94.4, Cl-H in Cl (hydrogen chloride) 103.0; formed C-Cl in CC(C)CCl 85.5, C-H in CC(=O)OCOC=O 98.9; ΔH 197.4 - 184.4 = 13.0 kcal/mol